Calculated dissociation curves of C[C@@H](Br)N=O and hydrogen chloride (Cl), O···Cl (isolated molecules, molecules kept rigid in the shapes that they have in contact, zero with the same shapes far apart, ±0.1 kcal/mol)

distance (Å)  interaction energy (kcal/mol)
2.94          -1.1
3.14          -3.0
3.34          -3.5
3.54          -3.2
3.74          -2.8
4.04          -2.0
4.34          -1.4
4.84          -0.8
5.34          -0.4
6.34          -0.1
7.34          0.0
9.34          0.0